Reaction thermochemistry, calculated (gas phase, 298.15 K, ±0.6 kcal/mol):

{"reaction": "C#CCC(=NC)NC(C)=O + ClCl -> C#CC(Cl)C(=NC)NC(C)=O + Cl", "delta_h_kcal_per_mol": -23.0, "gibbs_energy_of_reaction_kcal_per_mol": -22.1, "log10_k": 16.2}
{"reaction": "C#CCC(=NC)NC(C)=O + [H][H] -> C#CCC(NC)NC(C)=O", "delta_h_kcal_per_mol": -21.5, "gibbs_energy_of_reaction_kcal_per_mol": -12.4, "log10_k": 9.1}
{"reaction": "C#CCC(=NC)NC(C)=O + ClCl -> C#CCC(=NC)NC(=O)CCl + Cl", "delta_h_kcal_per_mol": -26.1, "gibbs_energy_of_reaction_kcal_per_mol": -25.2, "log10_k": 18.4}
{"reaction": "C#CCC(=NC)NC(C)=O + [H][H] -> C=CCC(=NC)NC(C)=O", "delta_h_kcal_per_mol": -42.3, "gibbs_energy_of_reaction_kcal_per_mol": -33.1, "log10_k": 24.3}
{"reaction": "C#CCC(=NC)NC(C)=O + O -> C#CCC(N)=NC + CC(=O)O", "delta_h_kcal_per_mol": -3.9, "gibbs_energy_of_reaction_kcal_per_mol": -4.9, "log10_k": 3.6}
{"reaction": "C#CCC(=NC)NC(C)=O + C -> C#CCC + CN=CNC(C)=O", "delta_h_kcal_per_mol": 0.6, "gibbs_energy_of_reaction_kcal_per_mol": -1.5, "log10_k": 1.1}